Conformers (calculated, isolated molecules, atoms numbered as in the SMILES, hydrogens last, ±0.1 kcal/mol):

CC(C)[C@@H]1O[C@H]1C1CC1

conformer: shape, energy above the lowest (kcal/mol)
- 1: C1-C2-C4-O5 164°; O5-C6-C7-C8 -46°, 0.00
- 2: C1-C2-C4-O5 -74°; O5-C6-C7-C8 -168°, 0.66
- 3: C1-C2-C4-O5 171°; O5-C6-C7-C8 -46°, 0.77
- 4: C1-C2-C4-O5 -73°; O5-C6-C7-C8 131°, 1.24
- 5: C1-C2-C4-O5 45°; O5-C6-C7-C8 -168°, 1.34

C[C@@H]1[C@@H](N)CC[C@@H]1C(F)(F)F

- 1: C2-C3-N4-H17 175°; C6-C7-C8-F9 66°, 0.00
- 2: C2-C3-N4-H17 172°; C6-C7-C8-F9 174°, 0.67
- 3: C2-C3-N4-H17 -52°; C6-C7-C8-F9 -54°, 1.87
- 4: C2-C3-N4-H17 66°; C6-C7-C8-F9 -175°, 2.22

COC(=O)c1nc2ccc(C(=O)O)cc2[nH]1

- 1: C1-O2-C3-O4 0°; O2-C3-C5-N6 0°; C9-C10-C11-O12 179°; C10-C11-O13-H22 -180°, 0.00
- 2: C1-O2-C3-O4 0°; O2-C3-C5-N6 0°; C9-C10-C11-O12 0°; C10-C11-O13-H22 180°, 0.07
- 3: C1-O2-C3-O4 0°; O2-C3-C5-N6 180°; C9-C10-C11-O12 -179°; C10-C11-O13-H22 -180°, 1.95
- 4: C1-O2-C3-O4 0°; O2-C3-C5-N6 -180°; C9-C10-C11-O12 0°; C10-C11-O13-H22 180°, 2.11
- 5: C1-O2-C3-O4 0°; O2-C3-C5-N6 1°; C9-C10-C11-O12 -160°; C10-C11-O13-H22 7°, 5.94

BrC[C@@H](Br)c1ccncc1

- 1: Br1-C2-C3-Br4 175°; C2-C3-C5-C6 -52°, 0.00
- 2: Br1-C2-C3-Br4 66°; C2-C3-C5-C6 -65°, 1.64
- 3: Br1-C2-C3-Br4 -66°; C2-C3-C5-C6 87°, 2.38
- 4: Br1-C2-C3-Br4 -63°; C2-C3-C5-C6 7°, 3.57

N#CCC(O)(O)Oc1ccccc1

- 1: C2-C3-C4-O5 178°; C3-C4-O5-H16 -165°; C3-C4-O6-H17 -85°; C3-C4-O7-C8 -47°; C4-O7-C8-C9 116°, 0.00
- 2: C2-C3-C4-O5 56°; C3-C4-O5-H16 -67°; C3-C4-O6-H17 -161°; C3-C4-O7-C8 -177°; C4-O7-C8-C9 83°, 0.68
- 3: C2-C3-C4-O5 -175°; C3-C4-O5-H16 173°; C3-C4-O6-H17 69°; C3-C4-O7-C8 161°; C4-O7-C8-C9 41°, 1.17

CC#C[C@@H](O)[C@H](O)CC#N

- 1: C3-C4-O5-H15 63°; C3-C4-C6-O7 -63°; C4-C6-O7-H17 62°; C4-C6-C8-C9 -65°, 0.00
- 2: C3-C4-O5-H15 -60°; C3-C4-C6-O7 -179°; C4-C6-O7-H17 45°; C4-C6-C8-C9 55°; hydrogen bond O7-H···O5 2.18 Å, 0.10
- 3: C3-C4-O5-H15 31°; C3-C4-C6-O7 -176°; C4-C6-O7-H17 48°; C4-C6-C8-C9 -174°; hydrogen bond O7-H···O5 2.21 Å, 0.84
- 4: C3-C4-O5-H15 63°; C3-C4-C6-O7 -63°; C4-C6-O7-H17 67°; C4-C6-C8-C9 -174°, 0.84
- 5: C3-C4-O5-H15 -50°; C3-C4-C6-O7 -178°; C4-C6-O7-H17 53°; C4-C6-C8-C9 -174°, 0.94